## Calculated enthalpies of homolysis (gas phase, 298.15 K, ±2 kJ/mol)

### COc1ccc(CC(N)c2ccccc2)cc1

| bond | radicals formed | enthalpy of homolysis (kJ/mol) |
| --- | --- | --- |
| C-O | [CH3] + NC(Cc1ccc([O])cc1)c1ccccc1 | 267.0 |
| C-O | C[O] + NC(Cc1cc[c]cc1)c1ccccc1 | 425.7 |
| C-C | COc1cc[c]cc1 + [CH2]C(N)c1ccccc1 | 442.5 |
| C-C | [CH2]c1ccc(OC)cc1 + N[CH]c1ccccc1 | 252.6 |
| C-N | COc1ccc(C[CH]c2ccccc2)cc1 + [NH2] | 320.7 |
| C-C | COc1ccc(C[CH]N)cc1 + [c]1ccccc1 | 403.8 |
| C-H | [CH2]Oc1ccc(CC(N)c2ccccc2)cc1 + [H] | 408.1 |
| C-H | COc1[c]cc(CC(N)c2ccccc2)cc1 + [H] | 470.8 |
| C-H | COc1c[c]c(CC(N)c2ccccc2)cc1 + [H] | 470.0 |
| C-H | COc1ccc([CH]C(N)c2ccccc2)cc1 + [H] | 376.5 |
| C-H | COc1ccc(C[C](N)c2ccccc2)cc1 + [H] | 341.7 |
| N-H | COc1ccc(CC([NH])c2ccccc2)cc1 + [H] | 423.6 |
| C-H | COc1ccc(CC(N)c2[c]cccc2)cc1 + [H] | 470.4 |
| C-H | COc1ccc(CC(N)c2c[c]ccc2)cc1 + [H] | 470.6 |
| C-H | COc1ccc(CC(N)c2cc[c]cc2)cc1 + [H] | 471.8 |

### COCC(=O)NCS(C)(=O)=O

| bond | radicals formed | enthalpy of homolysis (kJ/mol) |
| --- | --- | --- |
| C-O | [CH3] + CS(=O)(=O)CNC(=O)C[O] | 353.9 |
| C-O | C[O] + [CH2]C(=O)NCS(C)(=O)=O | 345.5 |
| C-C | [CH2]OC + CS(=O)(=O)CN[C]=O | 364.6 |
| C-N | COC[C]=O + CS(=O)(=O)C[NH] | 419.9 |
| C-N | COCC([NH])=O + [CH2]S(C)(=O)=O | 429.7 |
| C-S | [CH2]NC(=O)COC + C[S](=O)=O | 274.4 |
| C-S | COCC(=O)NC[S](=O)=O + [CH3] | 301.1 |
| C-H | [CH2]OCC(=O)NCS(C)(=O)=O + [H] | 407.9 |
| C-H | CO[CH]C(=O)NCS(C)(=O)=O + [H] | 369.3 |
| N-H | COCC(=O)[N]CS(C)(=O)=O + [H] | 480.6 |
| C-H | COCC(=O)N[CH]S(C)(=O)=O + [H] | 390.7 |
| C-H | [CH2]S(=O)(=O)CNC(=O)COC + [H] | 435.5 |